Computed electron affinities of radicals (gas phase, 298.15 K, ±1.9 kJ/mol)

radical	anion	electron affinity (kJ/mol)
CC(S)C[CH]C(=O)O	CC(S)C[CH-]C(=O)O	197
CC(O)C[CH]S(C)(=O)=O	CC(O)C[CH-]S(C)(=O)=O	220
CC([S])CCC(=O)O	CC([S-])CCC(=O)O	224
CC([S])CCBr	CC([S-])CCBr	234
[CH2]S(=O)(=O)CCC(C)O	[CH2-]S(=O)(=O)CCC(C)O	245
CC([O])CCS(C)(=O)=O	CC([O-])CCS(C)(=O)=O	259
CC(S)CCC([O])=O	CC(S)CCC(=O)[O-]	355